Geometry and vibrations (calculated, isolated molecules, Å, at the energy minimum)

CN(C)[C@@H]1C[C@@H](NCc2ccoc2)[C@H]2CCNC[C@@H]2N1, C15H26N4O

46
CN(C)[C@@H]1C[C@@H](NCc2ccoc2)[C@H]2CCNC[C@@H]2N1 C15H26N4O
C 3.72 0.92 1.06
N 3.26 -0.38 0.58
C 3.91 -0.73 -0.67
C 1.81 -0.51 0.51
C 1.08 0.59 -0.26
C -0.43 0.35 -0.27
N -0.76 -0.84 -1.07
C -1.89 -0.67 -1.98
C -1.72 0.42 -3.00
C -0.69 0.52 -4.00
C -0.92 1.68 -4.66
O -2.01 2.32 -4.16
C -2.47 1.54 -3.14
C -0.92 0.22 1.17
C -2.41 -0.07 1.30
C -2.81 -0.18 2.77
N -2.02 -1.17 3.51
C -0.59 -0.92 3.37
C -0.13 -0.85 1.92
N 1.29 -0.53 1.87
H 3.16 1.19 1.95
H 3.60 1.71 0.31
H 4.77 0.84 1.31
H 4.99 -0.75 -0.51
H 3.70 -0.02 -1.48
H 3.59 -1.72 -0.98
H 1.63 -1.47 0.01
H 1.45 0.65 -1.29
H 1.28 1.54 0.23
H -0.91 1.23 -0.72
H 0.05 -1.12 -1.61
H -2.05 -1.62 -2.49
H -2.79 -0.47 -1.40
H 0.10 -0.18 -4.21
H -0.43 2.17 -5.48
H -3.34 1.90 -2.63
H -0.71 1.17 1.67
H -2.99 0.73 0.82
H -2.65 -1.00 0.79
H -2.67 0.78 3.26
H -3.86 -0.44 2.87
H -2.24 -2.09 3.17
H -0.35 0.02 3.85
H -0.05 -1.71 3.90
H -0.35 -1.82 1.43
H 1.82 -1.23 2.39

Frequencies (harmonic, cm-1): 16, 32, 47, 64, 84, 97, 114, 153, 163, 194, 232, 249, 261, 268, 282, 311, 324, 332, 345, 385, 401, 418, 446, 463, 497, 503, 560, 600, 615, 621, 633, 686, 711, 741, 784, 785, 803, 822, 845, 853, 865, 887, 894, 897, 924, 934, 966, 981, 1003, 1023, 1039, 1044, 1053, 1067, 1073, 1091, 1093, 1108, 1124, 1127, 1138, 1150, 1158, 1182, 1184, 1188, 1195, 1205, 1225, 1241, 1252, 1274, 1281, 1292, 1299, 1313, 1322, 1328, 1338, 1356, 1362, 1370, 1372, 1375, 1389, 1392, 1398, 1419, 1427, 1434, 1440, 1463, 1477, 1480, 1486, 1488, 1492, 1492, 1498, 1502, 1508, 1512, 1514, 1527, 1542, 1636, 2932, 2937, 2946, 2960, 2985, 2996, 3012, 3023, 3026, 3034, 3050, 3064, 3068, 3075, 3078, 3088, 3094, 3100, 3115, 3141, 3246, 3274, 3289, 3495, 3505, 3518
Zero-point energy: 11.214 eV
Entropy at 298.15 K (vibrations below 60 cm^-1 counted as 60): 581.8 J/(mol K)
Rotational constants (GHz): 0.394, 0.244, 0.165

CN(C)[C@@H]1C[C@@H](NCc2ccoc2)[C@H]2CCNC[C@H]2N1, C15H26N4O

46
CN(C)[C@@H]1C[C@@H](NCc2ccoc2)[C@H]2CCNC[C@H]2N1 C15H26N4O
C 0.28 0.43 -3.25
N -0.74 -0.59 -3.10
C -2.00 -0.10 -3.62
C -0.89 -1.17 -1.75
C -1.04 -0.15 -0.61
C 0.26 0.29 0.07
N 0.05 1.14 1.23
C -0.45 2.47 0.91
C -0.70 3.25 2.16
C 0.24 3.53 3.21
C -0.44 4.26 4.13
O -1.73 4.46 3.74
C -1.86 3.83 2.54
C 1.11 -0.92 0.44
C 0.51 -1.79 1.55
C 1.37 -3.02 1.79
N 1.59 -3.82 0.59
C 2.17 -3.01 -0.47
C 1.38 -1.75 -0.82
N 0.12 -2.16 -1.43
H 0.38 0.68 -4.30
H 1.24 0.07 -2.90
H 0.04 1.36 -2.71
H -2.37 0.79 -3.08
H -1.88 0.18 -4.66
H -2.76 -0.88 -3.56
H -1.84 -1.71 -1.82
H -1.59 0.71 -0.98
H -1.67 -0.61 0.16
H 0.85 0.88 -0.64
H -0.60 0.70 1.87
H -1.37 2.47 0.32
H 0.31 2.97 0.30
H 1.26 3.21 3.27
H -0.17 4.69 5.08
H -2.83 3.90 2.08
H 2.07 -0.55 0.80
H 0.44 -1.20 2.47
H -0.50 -2.11 1.28
H 2.36 -2.71 2.16
H 0.93 -3.66 2.55
H 0.69 -4.16 0.26
H 2.29 -3.63 -1.36
H 3.17 -2.71 -0.15
H 2.00 -1.14 -1.49
H 0.29 -2.72 -2.25

Frequencies (harmonic, cm-1): 25, 36, 43, 70, 81, 97, 105, 148, 162, 197, 228, 240, 256, 269, 287, 293, 303, 310, 349, 382, 388, 404, 458, 464, 498, 525, 563, 615, 617, 630, 643, 728, 744, 754, 772, 796, 804, 806, 814, 851, 873, 886, 888, 893, 921, 953, 960, 977, 982, 1010, 1028, 1034, 1047, 1048, 1063, 1072, 1092, 1099, 1117, 1124, 1142, 1158, 1165, 1173, 1185, 1193, 1204, 1224, 1231, 1240, 1258, 1267, 1272, 1294, 1299, 1302, 1308, 1324, 1342, 1354, 1361, 1366, 1379, 1383, 1400, 1404, 1415, 1420, 1428, 1438, 1446, 1473, 1477, 1483, 1485, 1491, 1496, 1498, 1508, 1508, 1510, 1512, 1516, 1525, 1545, 1647, 2941, 2943, 2947, 2970, 3019, 3021, 3023, 3026, 3031, 3036, 3040, 3044, 3071, 3072, 3078, 3079, 3083, 3090, 3121, 3148, 3262, 3275, 3290, 3501, 3506, 3524
Zero-point energy: 11.221 eV
Entropy at 298.15 K (vibrations below 60 cm^-1 counted as 60): 584.6 J/(mol K)
Rotational constants (GHz): 0.477, 0.186, 0.145

CN(C)[C@@H]1C[C@@](NN)(C(N)=O)CN1, C7H17N5O

30
CN(C)[C@@H]1C[C@@](NN)(C(N)=O)CN1 C7H17N5O
C 1.37 0.58 -2.26
N 2.11 0.21 -1.07
C 2.89 -0.99 -1.29
C 1.30 0.09 0.14
C 0.13 -0.92 0.10
C -1.12 -0.15 0.54
N -2.28 -0.60 -0.21
N -3.41 0.20 0.17
C -1.35 -0.36 2.05
N -0.52 0.32 2.87
O -2.20 -1.14 2.45
C -0.76 1.30 0.19
N 0.66 1.35 0.52
H 0.65 -0.18 -2.59
H 2.09 0.74 -3.07
H 0.84 1.52 -2.10
H 3.58 -0.82 -2.11
H 2.27 -1.86 -1.55
H 3.46 -1.23 -0.40
H 2.01 -0.19 0.92
H -0.04 -1.26 -0.92
H 0.32 -1.79 0.72
H -2.45 -1.56 0.07
H -3.83 -0.19 1.02
H -4.09 0.13 -0.58
H -0.63 0.21 3.86
H 0.15 0.96 2.48
H -1.32 2.02 0.78
H -0.99 1.45 -0.87
H 1.15 2.15 0.13

Frequencies (harmonic, cm-1): 39, 72, 92, 138, 150, 207, 212, 250, 264, 293, 308, 329, 346, 376, 388, 406, 428, 452, 477, 527, 550, 647, 670, 712, 739, 783, 806, 851, 867, 921, 938, 985, 1011, 1034, 1059, 1072, 1108, 1120, 1126, 1141, 1146, 1181, 1190, 1213, 1245, 1249, 1267, 1296, 1317, 1322, 1333, 1372, 1400, 1420, 1442, 1444, 1475, 1487, 1495, 1507, 1514, 1518, 1524, 1533, 1615, 1654, 1741, 2954, 2966, 3024, 3032, 3065, 3074, 3085, 3116, 3118, 3121, 3132, 3454, 3465, 3489, 3562, 3584, 3695
Zero-point energy: 7.237 eV
Entropy at 298.15 K (vibrations below 60 cm^-1 counted as 60): 473.6 J/(mol K)
Rotational constants (GHz): 1.407, 0.536, 0.483

CN(C)[C@@H]1C[C@](NN)(C(N)=O)CN1, C7H17N5O

30
CN(C)[C@@H]1C[C@](NN)(C(N)=O)CN1 C7H17N5O
C 0.63 2.70 -0.76
N -0.10 1.88 0.20
C -0.44 2.70 1.35
C 0.73 0.73 0.61
C 0.88 -0.30 -0.52
C 0.03 -1.50 -0.12
N 0.62 -2.75 -0.58
N 0.59 -2.77 -2.01
C -1.44 -1.43 -0.57
N -2.00 -0.22 -0.69
O -2.05 -2.48 -0.78
C 0.11 -1.43 1.41
N 0.07 -0.00 1.69
H 0.88 2.13 -1.65
H 0.01 3.54 -1.05
H 1.57 3.09 -0.33
H -1.02 2.12 2.06
H 0.46 3.09 1.86
H -1.03 3.55 1.02
H 1.71 1.11 0.93
H 1.91 -0.64 -0.59
H 0.60 0.10 -1.49
H 0.03 -3.49 -0.23
H -0.32 -3.11 -2.32
H 1.29 -3.43 -2.31
H -1.51 0.63 -0.42
H -2.98 -0.19 -0.91
H 1.04 -1.92 1.71
H -0.73 -1.94 1.89
H 0.45 0.22 2.59

Frequencies (harmonic, cm-1): 65, 83, 104, 123, 152, 185, 232, 241, 252, 282, 296, 331, 343, 359, 386, 439, 462, 492, 497, 512, 556, 578, 685, 725, 748, 808, 818, 860, 872, 937, 951, 972, 1027, 1041, 1062, 1068, 1101, 1110, 1125, 1155, 1168, 1186, 1192, 1212, 1235, 1258, 1269, 1300, 1310, 1327, 1334, 1375, 1397, 1416, 1436, 1461, 1469, 1486, 1497, 1504, 1512, 1523, 1527, 1534, 1654, 1675, 1732, 2907, 2942, 2955, 3004, 3084, 3088, 3092, 3094, 3141, 3152, 3158, 3355, 3450, 3460, 3579, 3583, 3668
Zero-point energy: 7.237 eV
Entropy at 298.15 K (vibrations below 60 cm^-1 counted as 60): 471.3 J/(mol K)
Rotational constants (GHz): 1.375, 0.550, 0.535